## Computed reaction enthalpies from bond strengths (gas phase, 298.15 K, bond dissociation enthalpies in kJ/mol, ±2 kJ/mol)

CC(=O)OCSCC(=O)O + S (hydrogen sulfide) -> CC(=O)OCSCS + O=CO (formic acid)
Broken: C-C in CC(=O)OCSCC(=O)O 358, S-H in S (hydrogen sulfide) 380
Formed: C-S in CC(=O)OCSCS 288, C-H in O=CO (formic acid) 412
ΔH = 738 - 700 = 38 kJ/mol

CC(=O)OCSCC(C)(C)C + [H][H] (hydrogen) -> C (methane) + CC(C)(C)CSCOC=O
Broken: C-C in CC(=O)OCSCC(C)(C)C 396, H-H in [H][H] (hydrogen) 435
Formed: C-H in C (methane) 438, C-H in CC(C)(C)CSCOC=O 410
ΔH = 831 - 848 = -17 kJ/mol